Computed tautomeric equilibria (isolated molecules, 298.15 K, machine-learned potential, ±0.02 eV)

| tautomer A | tautomer B | ΔH (A to B) (eV) | ΔG (A to B) (eV) | B at equilibrium (%) |
| --- | --- | --- | --- | --- |
| NC(O)=CCc1cccc(F)c1 | NC(=O)CCc1cccc(F)c1 | -1.032 | -1.038 | >99 |
| N=C(O)CCc1cccc(F)c1 | NC(=O)CCc1cccc(F)c1 | -0.524 | -0.540 | >99 |
| N=C(O)CCc1cccc(N)c1 | NC(=O)CCc1cccc(N)c1 | -0.523 | -0.534 | >99 |
| NC(O)=CCc1cccc(N)c1 | NC(=O)CCc1cccc(N)c1 | -1.027 | -1.024 | >99 |
| NC(O)=CCc1cccc([N+](=O)[O-])c1 | NC(=O)CCc1cccc([N+](=O)[O-])c1 | -1.047 | -1.059 | >99 |
| N=C(O)CCc1cccc([N+](=O)[O-])c1 | NC(=O)CCc1cccc([N+](=O)[O-])c1 | -0.541 | -0.562 | >99 |